**Electron affinities of radicals (calculated, gas phase, 298.15 K, machine-learned potential, ±1.8 kJ/mol)**

radical: anion; electron affinity (kJ/mol)
CN(C)[N]C(N)=O: CN(C)[N-]C(N)=O; 154.6
CN(C)NC([NH])=O: CN(C)NC([NH-])=O; 261.3
CC[N]C(=O)N[N+](=O)[O-]: CC[N-]C(=O)N[N+](=O)[O-]; 332.0